Computed geometry of ClC\C=C/C=C/C=C/[C@@H]1CO1, C9H11ClO (isolated molecules, Å, at the energy minimum):

22
ClC\C=C/C=C/C=C/[C@@H]1CO1
Cl 4.0189 -0.9776 -3.2270
C 2.4476 -1.8401 -3.0461
C 2.3557 -2.4973 -1.7170
C 1.6009 -2.0658 -0.6917
C 0.7738 -0.8790 -0.6718
C 0.0272 -0.5316 0.3952
C -0.7946 0.6560 0.4440
C -1.5341 1.0072 1.5070
C -2.3480 2.2284 1.5484
C -2.6245 2.9130 2.8150
O -3.6263 2.1114 2.1952
H 1.6732 -1.0997 -3.2080
H 2.4202 -2.5667 -3.8523
H 2.9588 -3.3856 -1.5837
H 1.6099 -2.6489 0.2221
H 0.7639 -0.2313 -1.5404
H 0.0333 -1.1677 1.2746
H -0.7988 1.2914 -0.4361
H -1.5558 0.3815 2.3927
H -2.3688 2.8196 0.6397
H -2.2141 2.5046 3.7302
H -2.8183 3.9780 2.8101

Rotational constants (GHz): 3.138, 0.218, 0.209